**Conformers, computed (gas phase, atoms numbered as in the SMILES, hydrogens last, ±0.4 kJ/mol)**

FC(F)[C@@H](N[C@@H]1CCCNCC1)[C@@H]1CCOCOC1:

conformer: shape | energy above the lowest (kJ/mol)
- 1: F1-C2-C4-N5 68°; C2-C4-N5-C6 -129°; C4-N5-C6-C7 -160°; C2-C4-C13-C14 -57° | 0.00
- 2: F1-C2-C4-N5 -179°; C2-C4-N5-C6 -90°; C4-N5-C6-C7 -107°; C2-C4-C13-C14 -62° | 6.92
- 3: F1-C2-C4-N5 65°; C2-C4-N5-C6 178°; C4-N5-C6-C7 -167°; C2-C4-C13-C14 66° | 8.75
- 4: F1-C2-C4-N5 -42°; C2-C4-N5-C6 -69°; C4-N5-C6-C7 -63°; C2-C4-C13-C14 -66°; hydrogen bond N5-H···O18 2.18 Å | 10.91
- 5: F1-C2-C4-N5 -55°; C2-C4-N5-C6 -129°; C4-N5-C6-C7 -160°; C2-C4-C13-C14 -64° | 13.23

FC(F)[C@@H](N[C@H]1CCCNCC1)[C@H]1CCOCOC1:

- 1: F1-C2-C4-N5 -178°; C2-C4-N5-C6 -157°; C4-N5-C6-C7 71°; C2-C4-C13-C14 -51° | 0.00
- 2: F1-C2-C4-N5 78°; C2-C4-N5-C6 -65°; C4-N5-C6-C7 177°; C2-C4-C13-C14 -65° | 2.83
- 3: F1-C2-C4-N5 162°; C2-C4-N5-C6 -76°; C4-N5-C6-C7 -175°; C2-C4-C13-C14 46° | 7.49
- 4: F1-C2-C4-N5 -177°; C2-C4-N5-C6 -139°; C4-N5-C6-C7 -69°; C2-C4-C13-C14 -52° | 12.64
- 5: F1-C2-C4-N5 77°; C2-C4-N5-C6 -61°; C4-N5-C6-C7 175°; C2-C4-C13-C14 159° | 13.28

CP(C)Oc1nc[nH]n1:

- 1: C1-P2-O4-C5 -176°; P2-O4-C5-N6 160° | 0.00
- 2: C1-P2-O4-C5 51°; P2-O4-C5-N6 1° | 6.71

CP(C)/C=C/C=C\C=C/N:

- 1: C1-P2-C4-C5 -132°; C4-C5-C6-C7 -180°; C6-C7-C8-C9 -180°; C8-C9-N10-H23 -21° | 0.00
- 2: C1-P2-C4-C5 -18°; C4-C5-C6-C7 175°; C6-C7-C8-C9 -47°; C8-C9-N10-H23 -16° | 3.23
- 3: C1-P2-C4-C5 -127°; C4-C5-C6-C7 171°; C6-C7-C8-C9 -50°; C8-C9-N10-H23 157° | 7.05
- 4: C1-P2-C4-C5 -69°; C4-C5-C6-C7 -174°; C6-C7-C8-C9 48°; C8-C9-N10-H23 148° | 9.20
- 5: C1-P2-C4-C5 51°; C4-C5-C6-C7 -180°; C6-C7-C8-C9 177°; C8-C9-N10-H23 -23° | 11.84

CC(C)(C)[C@@H]1CC[C@]1(Cl)[N+](=O)[O-]:

- 1: C1-C2-C5-C6 -67°; C7-C8-N10-O11 -17° | 0.00
- 2: C1-C2-C5-C6 -69°; C7-C8-N10-O11 -2° | 9.90

COC(=O)C[C@@H](O)COC(C)=O:

- 1: C1-O2-C3-O4 -2°; O2-C3-C5-C6 -167°; C3-C5-C6-O7 -54°; C5-C6-O7-H19 56°; C5-C6-C8-O9 -74°; hydrogen bond O7-H···O4 2.03 Å | 0.00
- 2: C1-O2-C3-O4 -1°; O2-C3-C5-C6 168°; C3-C5-C6-O7 174°; C5-C6-O7-H19 84°; C5-C6-C8-O9 -32°; hydrogen bond O7-H···O12 1.91 Å | 2.57
- 3: C1-O2-C3-O4 -1°; O2-C3-C5-C6 -133°; C3-C5-C6-O7 -55°; C5-C6-O7-H19 40°; C5-C6-C8-O9 -55°; hydrogen bond O7-H···O4 1.96 Å | 3.85
- 4: C1-O2-C3-O4 1°; O2-C3-C5-C6 -165°; C3-C5-C6-O7 -61°; C5-C6-O7-H19 58°; C5-C6-C8-O9 172°; hydrogen bond O7-H···O4 2.09 Å | 4.92
- 5: C1-O2-C3-O4 3°; O2-C3-C5-C6 162°; C3-C5-C6-O7 172°; C5-C6-O7-H19 74°; C5-C6-C8-O9 -64° | 5.74